**Computed isomers (isolated molecules, 298.15 K)**

C5H8N2O (±0.8 kJ/mol)

| isomer | enthalpy above the lowest of these (kJ/mol) |
| --- | --- |
| C/N=C(/CC#N)OC | 17 |
| C/N=C(\CC#N)OC | 0 |

C8H8O3 (±0.9 kJ/mol)

| isomer | enthalpy above the lowest of these (kJ/mol) |
| --- | --- |
| C#CC[C@@H]1C(=O)OC[C@@H]1C=O | 6 |
| C#CC[C@@H]1C(=O)OC[C@H]1C=O | 0 |

C17H28BNO3 (±4 kJ/mol)

| isomer | enthalpy above the lowest of these (kJ/mol) |
| --- | --- |
| CN[C@@H]1[C@@H]2C[C@@H](B(O)O)[C@H](Cc3ccco3)[C@H]2CCC[C@H]1C | 79 |
| N#C[C@@]1(CO[C@@H]2CC[C@@H]3CCC[C@@H]3C2)CCCC[C@@H]1B(O)O | 7 |
| O=C(N[C@@]1(B(O)O)CC[C@@H]2CCC[C@@H]21)[C@H]1CCC[C@H]2CC[C@@H]21 | 0 |

C8H10O2 (±0.8 kJ/mol)

| isomer | enthalpy above the lowest of these (kJ/mol) |
| --- | --- |
| CC#C[C@@H]1O[C@H]1CC(C)=O | 3 |
| CC#C[C@@H]1O[C@@H]1CC(C)=O | 0 |

C12H22ClN3O4S (±4 kJ/mol)

| isomer | enthalpy above the lowest of these (kJ/mol) |
| --- | --- |
| CN[C@@]1(Cl)C[C@@](NN)(C(=O)O)[C@]2(S(C)(=O)=O)CCCC[C@@H]21 | 22 |
| C[C@@H](c1nn(C(C)(C)CCl)cc1CCOCO)S(N)(=O)=O | 0 |

C13H12F2N4O (±4 kJ/mol)

| isomer | enthalpy above the lowest of these (kJ/mol) |
| --- | --- |
| CCc1nc(O)ccc1/N=N/c1ccnc(C(F)F)c1 | 54 |
| Cc1cnncc1N(C(=O)Nc1ccccc1)C(F)F | 0 |